Electron affinities of radicals, computed (gas phase, 298.15 K, ±2 kJ/mol)

radical,anion,electron affinity (kJ/mol)
[O]C(C=CC=O)Cc1ccccc1,O=CC=CC([O-])Cc1ccccc1,271.2
[O]CC(O)C=CC=O,O=CC=CC(O)C[O-],288.5
[O]C(C=CC=O)CO,O=CC=CC([O-])CO,298.7
[O]C(C=CC=O)c1ccncc1,O=CC=CC([O-])c1ccncc1,308.1
[O]C(C=CC=O)CCO,O=CC=CC([O-])CCO,309.4
[O]C(C=CC=O)c1ccc([N+](=O)[O-])cc1,O=CC=CC([O-])c1ccc([N+](=O)[O-])cc1,326.5
[O]B(O)C(O)C=CC=O,O=CC=CC(O)B([O-])O,337.5